## Calculated conformers (isolated molecules, atoms numbered as in the SMILES, hydrogens last, ±0.4 kJ/mol)

### C#CCCOCCCO

{"conformer": "1", "shape": "C2-C3-C4-O5 60°; C3-C4-O5-C6 -175°; C4-O5-C6-C7 172°; O5-C6-C7-C8 -62°; C6-C7-C8-O9 74°; hydrogen bond O9-H···O5 2.07 Å", "energy_above_the_lowest_kj_per_mol": 0.00}
{"conformer": "2", "shape": "C2-C3-C4-O5 63°; C3-C4-O5-C6 -157°; C4-O5-C6-C7 170°; O5-C6-C7-C8 -48°; C6-C7-C8-O9 -48°", "energy_above_the_lowest_kj_per_mol": 2.91}
{"conformer": "3", "shape": "C2-C3-C4-O5 -64°; C3-C4-O5-C6 -177°; C4-O5-C6-C7 -78°; O5-C6-C7-C8 -56°; C6-C7-C8-O9 76°; hydrogen bond O9-H···O5 2.20 Å", "energy_above_the_lowest_kj_per_mol": 3.83}
{"conformer": "4", "shape": "C2-C3-C4-O5 66°; C3-C4-O5-C6 -174°; C4-O5-C6-C7 -78°; O5-C6-C7-C8 -59°; C6-C7-C8-O9 68°; hydrogen bond O9-H···O5 2.02 Å", "energy_above_the_lowest_kj_per_mol": 7.61}
{"conformer": "5", "shape": "C2-C3-C4-O5 55°; C3-C4-O5-C6 67°; C4-O5-C6-C7 173°; O5-C6-C7-C8 -59°; C6-C7-C8-O9 74°; hydrogen bond O9-H···O5 1.99 Å", "energy_above_the_lowest_kj_per_mol": 7.65}

### C#CCCOCCF

{"conformer": "1", "shape": "C2-C3-C4-O5 179°; C3-C4-O5-C6 -179°; C4-O5-C6-C7 -176°; O5-C6-C7-F8 72°", "energy_above_the_lowest_kj_per_mol": 0.00}
{"conformer": "2", "shape": "C2-C3-C4-O5 -179°; C3-C4-O5-C6 -168°; C4-O5-C6-C7 -77°; O5-C6-C7-F8 75°", "energy_above_the_lowest_kj_per_mol": 1.92}
{"conformer": "3", "shape": "C2-C3-C4-O5 -67°; C3-C4-O5-C6 175°; C4-O5-C6-C7 175°; O5-C6-C7-F8 -72°", "energy_above_the_lowest_kj_per_mol": 3.33}
{"conformer": "4", "shape": "C2-C3-C4-O5 67°; C3-C4-O5-C6 -162°; C4-O5-C6-C7 -77°; O5-C6-C7-F8 73°", "energy_above_the_lowest_kj_per_mol": 4.18}
{"conformer": "5", "shape": "C2-C3-C4-O5 179°; C3-C4-O5-C6 85°; C4-O5-C6-C7 -171°; O5-C6-C7-F8 73°", "energy_above_the_lowest_kj_per_mol": 4.68}

### C#CCCOCF

{"conformer": "1", "shape": "C2-C3-C4-O5 -180°; C3-C4-O5-C6 175°; C4-O5-C6-F7 70°", "energy_above_the_lowest_kj_per_mol": 0.00}
{"conformer": "2", "shape": "C2-C3-C4-O5 176°; C3-C4-O5-C6 92°; C4-O5-C6-F7 -73°", "energy_above_the_lowest_kj_per_mol": 1.58}
{"conformer": "3", "shape": "C2-C3-C4-O5 67°; C3-C4-O5-C6 -167°; C4-O5-C6-F7 -69°", "energy_above_the_lowest_kj_per_mol": 2.21}
{"conformer": "4", "shape": "C2-C3-C4-O5 -178°; C3-C4-O5-C6 -91°; C4-O5-C6-F7 -74°", "energy_above_the_lowest_kj_per_mol": 4.59}
{"conformer": "5", "shape": "C2-C3-C4-O5 63°; C3-C4-O5-C6 93°; C4-O5-C6-F7 -71°", "energy_above_the_lowest_kj_per_mol": 6.63}

### C#CCCOCNC(C)=O

{"conformer": "1", "shape": "C2-C3-C4-O5 180°; C3-C4-O5-C6 176°; C4-O5-C6-N7 71°; O5-C6-N7-C8 -98°; C6-N7-C8-C9 174°", "energy_above_the_lowest_kj_per_mol": 0.00}
{"conformer": "2", "shape": "C2-C3-C4-O5 66°; C3-C4-O5-C6 -168°; C4-O5-C6-N7 67°; O5-C6-N7-C8 65°; C6-N7-C8-C9 9°", "energy_above_the_lowest_kj_per_mol": 9.46}
{"conformer": "3", "shape": "C2-C3-C4-O5 66°; C3-C4-O5-C6 -173°; C4-O5-C6-N7 -67°; O5-C6-N7-C8 -70°; C6-N7-C8-C9 -13°", "energy_above_the_lowest_kj_per_mol": 10.41}
{"conformer": "4", "shape": "C2-C3-C4-O5 180°; C3-C4-O5-C6 -179°; C4-O5-C6-N7 179°; O5-C6-N7-C8 75°; C6-N7-C8-C9 16°", "energy_above_the_lowest_kj_per_mol": 10.92}
{"conformer": "5", "shape": "C2-C3-C4-O5 -179°; C3-C4-O5-C6 -179°; C4-O5-C6-N7 -179°; O5-C6-N7-C8 179°; C6-N7-C8-C9 179°", "energy_above_the_lowest_kj_per_mol": 14.86}